## Electron affinities of radicals (calculated, isolated molecules, 298.15 K, ±0.02 eV)

| radical | anion | electron affinity (eV) |
| --- | --- | --- |
| O=C(O)CS(=O)(=O)NC[S] | O=C(O)CS(=O)(=O)NC[S-] | 3.190 |
| O=C(O)[CH]S(=O)(=O)NCS | O=C(O)[CH-]S(=O)(=O)NCS | 3.435 |
| O=C(O)CS(=O)(=O)[N]CS | O=C(O)CS(=O)(=O)[N-]CS | 3.533 |
| [O]C(=O)CS(=O)(=O)NCS | O=C([O-])CS(=O)(=O)NCS | 4.500 |